# Geometry and vibrations (computed, isolated molecules, Å, at the energy minimum)

## CN(/C=N\O)c1nc(SCO)c(OC(F)(F)F)c2nc(Cl)oc12, C10H8ClF3N4O4S

31
C10H8ClF3N4O4S
C 0.9030 -0.2363 -1.3213
N -1.5982 0.4752 3.9607
N -0.2445 0.5165 1.9803
F -0.1699 0.5722 -4.2541
F -0.2647 -1.2731 -5.3620
C -1.4342 0.5991 2.6996
O -0.4111 0.1390 4.6241
C 0.9721 1.1615 2.4722
H 2.5314 2.0003 -0.9399
Cl -4.5984 -2.4419 -0.0133
C -0.2599 0.0341 0.6920
H -2.3403 0.7893 2.1436
H -0.7132 0.0352 5.5291
H 1.7403 0.4243 2.6990
S 2.4029 -0.0064 -2.2100
N 0.8337 0.2053 -0.0515
O 0.0178 -1.4016 -3.2303
C -3.0893 -1.7764 -0.3451
H 4.0900 1.5119 -1.6485
N -2.4370 -1.8632 -1.4493
C -1.3240 -0.6679 0.1187
H 0.7282 1.6998 3.3783
C -0.5804 -0.6923 -4.2238
F -1.9029 -0.6724 -4.1013
O -2.5201 -1.0816 0.6684
C -1.2726 -1.1509 -1.1783
H 1.3426 1.8527 1.7194
C -0.1403 -0.9054 -1.9496
C 3.2214 1.1695 -1.0918
H 2.8560 0.3613 0.5735
O 3.6616 0.6221 0.1112

Harmonic vibrations (cm^-1): 25, 30, 34, 42, 58, 65, 84, 110, 117, 139, 142, 162, 178, 184, 210, 226, 246, 264, 280, 322, 339, 344, 377, 387, 414, 432, 449, 454, 503, 522, 559, 581, 594, 618, 632, 646, 653, 700, 701, 709, 712, 764, 792, 810, 877, 889, 909, 923, 947, 960, 974, 1072, 1086, 1122, 1150, 1205, 1211, 1225, 1227, 1247, 1265, 1308, 1313, 1323, 1336, 1361, 1385, 1409, 1426, 1442, 1456, 1476, 1495, 1500, 1530, 1563, 1640, 1652, 1711, 3050, 3057, 3130, 3136, 3197, 3213, 3749, 3841
Zero-point energy: 524 kJ/mol
Entropy at 298.15 K (vibrations below 60 cm^-1 counted as 60): 646.0 J/(mol K)
Rotational constants (GHz): 0.245, 0.186, 0.111

## CC(C)c1c(B(O)OC(N)=O)coc1F, C8H11BFNO4

26
C8H11BFNO4
C -0.3284 -0.8313 -0.2851
H -0.4237 -2.4356 -1.8356
C -1.6413 -2.0271 1.0261
H 2.8100 0.4378 -4.7783
N 2.1578 -0.0135 -4.1682
H 0.3379 1.0649 3.5563
H 0.8273 -0.5541 3.0470
F -2.4051 -2.5909 1.9362
H 1.0493 0.8243 1.9603
O 0.9262 1.3799 -0.4310
H -1.6282 -0.2730 2.9163
C 1.8632 0.5836 -2.9977
O 2.2718 1.6811 -2.6717
C -0.9914 -0.8463 1.0143
C -1.6459 1.4761 1.6944
O 1.0512 -0.1913 -2.2512
H 1.8565 -0.9508 -4.3457
H -1.7043 2.1605 2.5410
H -1.0558 1.9516 0.9133
B 0.5863 0.2018 -0.9764
C -1.0056 0.1586 2.1284
O -1.4798 -2.7605 -0.0905
C -0.6695 -2.0071 -0.8821
H -2.6549 1.3124 1.3175
C 0.3905 0.3842 2.7065
H 1.5060 1.8648 -1.0442

Harmonic vibrations (cm^-1): 29, 59, 80, 86, 96, 132, 153, 160, 165, 233, 243, 245, 274, 286, 313, 374, 420, 424, 469, 559, 569, 592, 615, 626, 656, 732, 739, 774, 791, 797, 845, 889, 908, 939, 978, 995, 1084, 1098, 1120, 1149, 1154, 1168, 1211, 1248, 1300, 1337, 1354, 1390, 1403, 1410, 1422, 1428, 1453, 1494, 1508, 1512, 1524, 1585, 1622, 1703, 1781, 3035, 3038, 3040, 3110, 3113, 3132, 3136, 3292, 3600, 3637, 3777
Zero-point energy: 524 kJ/mol
Entropy at 298.15 K (vibrations below 60 cm^-1 counted as 60): 518.1 J/(mol K)
Rotational constants (GHz): 1.013, 0.352, 0.277